Electron affinities of radicals, calculated (isolated molecules, 298.15 K, machine-learned potential, ±0.5 kcal/mol):

radical	anion	electron affinity (kcal/mol)
N#C[C]1CC(C#N)CO1	N#C[C-]1CC(C#N)CO1	37.9
N#C[C]1COC(C#N)C1	N#C[C-]1COC(C#N)C1	49.7